## Computed geometry and vibrations (gas phase, Å, at the energy minimum)

### c1nnnc2c1CSCC2, C6H7N3S

Frequencies (harmonic, cm-1): 80, 116, 251, 262, 316, 342, 404, 435, 512, 600, 622, 702, 749, 781, 789, 848, 869, 928, 968, 972, 999, 1042, 1106, 1168, 1204, 1207, 1235, 1251, 1255, 1321, 1344, 1372, 1420, 1460, 1466, 1478, 1585, 1600, 3038, 3049, 3052, 3097, 3105, 3124, 3173
Zero-point energy: 339.1 kJ/mol
Entropy at 298.15 K (vibrations below 60 cm^-1 counted as 60): 373.1 J/(mol K)
Rotational constants (GHz): 2.659, 0.903, 0.702

17
C6H7N3S
H -0.5408 -0.3369 2.2876
C 1.8993 0.2406 -1.1702
H -0.8520 -0.4539 -2.0522
C -1.9497 -0.3426 0.6660
N 2.7740 1.0634 -0.5967
H -2.7539 -0.6341 1.3378
H 0.2764 -1.7861 -1.8346
S -1.4139 -1.8426 -0.1844
N 2.4719 1.6063 0.5739
C -0.8087 0.2955 1.4395
H 2.2087 -0.1722 -2.1227
C 0.6765 -0.0874 -0.6063
N 1.3329 1.3405 1.1747
H -2.3640 0.3461 -0.0721
C 0.4315 0.5126 0.6209
H -1.1102 1.2612 1.8471
C -0.2781 -1.0104 -1.3083

### c1nnnc2c1O[C@@H]1CCCCCC[C@@H]21, C11H15N3O

Frequencies (harmonic, cm-1): 62, 85, 120, 165, 197, 235, 248, 281, 296, 332, 377, 400, 432, 471, 488, 520, 584, 594, 654, 685, 750, 765, 791, 816, 841, 857, 876, 920, 925, 947, 952, 966, 982, 1007, 1040, 1059, 1088, 1104, 1133, 1138, 1156, 1161, 1212, 1232, 1243, 1256, 1266, 1286, 1304, 1320, 1324, 1342, 1362, 1369, 1390, 1393, 1396, 1404, 1413, 1418, 1470, 1489, 1490, 1495, 1498, 1510, 1518, 1594, 1632, 3020, 3024, 3031, 3033, 3037, 3041, 3046, 3062, 3071, 3080, 3081, 3086, 3088, 3099, 3213
Zero-point energy: 670.7 kJ/mol
Entropy at 298.15 K (vibrations below 60 cm^-1 counted as 60): 448.3 J/(mol K)
Rotational constants (GHz): 1.409, 0.397, 0.334

30
C11H15N3O
H 0.6346 -1.3501 2.1399
H -2.2234 -1.2003 -2.3899
C 0.4190 -1.2400 1.0763
C 0.3248 0.6293 -0.7187
H -1.1598 2.1206 -0.8448
C -1.1498 -2.1348 -0.7763
C -2.2406 -1.1896 -1.2971
H -2.2972 0.2708 0.2804
H -0.4600 0.7142 1.3100
N 3.3784 1.6091 2.5216
N 3.8110 2.4183 1.5845
H 0.7114 -0.1964 -1.3148
H 1.2710 -1.6721 0.5425
H -3.2086 -1.6039 -1.0056
C 1.6392 0.9635 1.1983
C -2.2106 0.2556 -0.8078
H -0.6958 -3.0399 1.1235
C 2.0616 1.7844 0.1650
C 3.1838 2.5397 0.3991
N 2.2701 0.8689 2.3484
O 1.2892 1.7257 -0.9255
H -0.2264 -2.0011 -1.3421
C 0.3807 0.2566 0.7793
C -1.0177 1.1085 -1.2300
C -0.8395 -2.0345 0.7265
H -3.1093 0.7519 -1.1774
H -1.6988 -1.6238 1.2629
H -1.4766 -3.1504 -1.0025
H -0.9750 1.1869 -2.3179
H 3.6143 3.2330 -0.3078

### c1nnnc2c1O[C@@H]1SCC[C@@H]21, C7H7N3OS

Frequencies (harmonic, cm-1): 89, 101, 162, 205, 277, 326, 353, 417, 462, 516, 577, 596, 640, 655, 689, 776, 817, 844, 854, 914, 929, 945, 959, 979, 1030, 1065, 1080, 1108, 1152, 1192, 1226, 1237, 1268, 1289, 1306, 1311, 1346, 1376, 1408, 1461, 1494, 1512, 1572, 1638, 2994, 3025, 3073, 3084, 3131, 3148, 3217
Zero-point energy: 369.8 kJ/mol
Entropy at 298.15 K (vibrations below 60 cm^-1 counted as 60): 394.1 J/(mol K)
Rotational constants (GHz): 2.261, 0.574, 0.467

19
C7H7N3OS
H -1.9520 1.0427 -1.5175
N -1.3659 -2.7275 1.6199
H -0.6397 1.2056 0.5948
C -0.3864 0.4217 -0.1312
C 0.7813 -2.0396 2.2014
H 0.0914 2.3748 -2.7609
N -1.5234 -1.6968 0.7663
H -0.6538 3.0335 -1.2992
H 1.4444 -0.2886 -1.0186
H 1.6396 -2.2489 2.8217
C 1.1228 0.4385 -0.2669
C -0.8797 0.8674 -1.4846
C -0.1054 2.1890 -1.7096
C -0.5136 -0.8696 0.6185
S 1.5230 2.0999 -0.8156
O 1.6187 -0.0550 0.9993
C 0.6941 -1.0030 1.3137
H -0.6253 0.1347 -2.2499
N -0.2699 -2.8789 2.3185